Acidities (computed, gas phase, 298.15 K, from a machine-learned potential, ±0.6 kcal/mol)

OCCCC=C=CC1CCC1:

ion formed: atom, deprotonation enthalpy (kcal/mol)
[O-]CCCC=C=CC1CCC1: O, 373.5

CC(=O)OCOC(=O)c1cccc([N+](=O)[O-])c1:

[CH2-]C(=O)OCOC(=O)c1cccc([N+](=O)[O-])c1: C, 356.5

CN(C)CC(=O)c1cccc(C#N)c1:

CN(C)[CH-]C(=O)c1cccc(C#N)c1: C, 349.2